## Computed vibrations (gas phase, harmonic)

### CC(=O)N[C@]12CCCCC[C@H]3CCCC[C@]31[C@H](P(C)C)CC2, C19H34NOP

Vibrational wavenumbers, cm⁻¹: 45, 60, 65, 73, 86, 93, 100, 119, 147, 150, 194, 210, 214, 219, 222, 225, 248, 254, 277, 287, 295, 306, 325, 336, 358, 369, 379, 400, 435, 444, 460, 463, 489, 511, 520, 545, 605, 638, 653, 674, 693, 702, 724, 731, 776, 811, 823, 827, 834, 839, 855, 873, 880, 882, 897, 917, 933, 951, 959, 963, 969, 978, 984, 1009, 1011, 1033, 1046, 1051, 1058, 1065, 1074, 1087, 1100, 1118, 1127, 1133, 1154, 1160, 1164, 1192, 1204, 1218, 1230, 1242, 1255, 1270, 1282, 1288, 1295, 1297, 1304, 1311, 1313, 1321, 1330, 1331, 1342, 1345, 1364, 1368, 1377, 1384, 1390, 1395, 1397, 1402, 1404, 1415, 1418, 1465, 1471, 1478, 1478, 1480, 1481, 1483, 1486, 1495, 1496, 1498, 1498, 1500, 1507, 1510, 1516, 1529, 1547, 1734, 3009, 3020, 3023, 3028, 3030, 3030, 3031, 3032, 3036, 3038, 3048, 3049, 3052, 3054, 3058, 3068, 3069, 3070, 3073, 3078, 3082, 3088, 3093, 3096, 3105, 3108, 3110, 3121, 3123, 3131, 3136, 3139, 3142, 3605
Zero-point energy: 318.8 kcal/mol
Entropy at 298.15 K (vibrations below 60 cm^-1 counted as 60): 649.6 J/(mol K)
Rotational constants (GHz): 0.314, 0.295, 0.205

### CC(=O)N[C@]12CCCCC[C@H]3CCCC[C@@]31[C@@H](P(C)C)CC2, C19H34NOP

Vibrational wavenumbers, cm⁻¹: 29, 43, 62, 71, 79, 90, 111, 122, 151, 166, 183, 199, 204, 214, 216, 227, 241, 258, 272, 281, 290, 301, 310, 340, 364, 369, 386, 404, 424, 437, 455, 473, 483, 517, 540, 544, 555, 584, 641, 659, 686, 709, 718, 750, 801, 809, 827, 834, 846, 857, 872, 882, 891, 900, 906, 913, 938, 949, 963, 965, 976, 979, 998, 1006, 1017, 1028, 1035, 1054, 1057, 1076, 1081, 1097, 1108, 1113, 1118, 1128, 1139, 1143, 1157, 1182, 1191, 1220, 1234, 1247, 1264, 1269, 1279, 1289, 1298, 1304, 1313, 1314, 1317, 1329, 1330, 1332, 1343, 1354, 1366, 1369, 1375, 1384, 1388, 1389, 1392, 1395, 1399, 1402, 1406, 1465, 1471, 1478, 1479, 1480, 1480, 1489, 1490, 1492, 1495, 1497, 1499, 1507, 1508, 1508, 1518, 1528, 1537, 1740, 2978, 3010, 3011, 3014, 3019, 3023, 3024, 3024, 3030, 3031, 3040, 3051, 3053, 3057, 3058, 3064, 3067, 3069, 3069, 3074, 3080, 3082, 3086, 3101, 3108, 3110, 3115, 3120, 3125, 3133, 3137, 3138, 3144, 3657
Zero-point energy: 318.6 kcal/mol
Entropy at 298.15 K (vibrations below 60 cm^-1 counted as 60): 652.8 J/(mol K)
Rotational constants (GHz): 0.351, 0.211, 0.206

### CC(=O)N[C@]12CCCCC[C@@H]3CCCC[C@]31[C@H](P(C)C)CC2, C19H34NOP

Vibrational wavenumbers, cm⁻¹: 16, 72, 79, 81, 96, 110, 118, 125, 144, 162, 188, 192, 207, 220, 232, 241, 250, 256, 276, 280, 299, 302, 315, 342, 347, 364, 378, 404, 445, 447, 464, 483, 504, 533, 545, 561, 586, 614, 641, 668, 698, 709, 722, 752, 780, 788, 822, 830, 833, 842, 861, 874, 885, 895, 909, 916, 925, 934, 953, 965, 969, 980, 987, 1000, 1015, 1025, 1035, 1056, 1059, 1069, 1081, 1097, 1108, 1113, 1121, 1136, 1156, 1159, 1167, 1173, 1205, 1222, 1234, 1253, 1263, 1272, 1280, 1286, 1300, 1300, 1313, 1315, 1324, 1327, 1329, 1332, 1342, 1344, 1371, 1374, 1381, 1384, 1391, 1393, 1400, 1403, 1405, 1409, 1410, 1465, 1471, 1475, 1476, 1479, 1486, 1488, 1491, 1493, 1495, 1496, 1499, 1501, 1504, 1509, 1516, 1535, 1558, 1733, 3014, 3017, 3020, 3022, 3023, 3024, 3026, 3032, 3040, 3042, 3043, 3044, 3047, 3051, 3057, 3059, 3061, 3070, 3075, 3084, 3087, 3093, 3096, 3100, 3104, 3106, 3110, 3118, 3137, 3139, 3139, 3143, 3144, 3569
Zero-point energy: 319.0 kcal/mol
Entropy at 298.15 K (vibrations below 60 cm^-1 counted as 60): 641.0 J/(mol K)
Rotational constants (GHz): 0.327, 0.274, 0.218